A distorted molecule: computed positions (Å) and forces (eV/Å, ±0.009); atoms in the order of the SMILES, hydrogens last

# CP(C)[C@H]1COC(=O)[C@H]1[N+](=O)[O-]

Energy above the relaxed shape: 8.380 eV

atom	x (Å)	y (Å)	z (Å)	Fx (eV/Å)	Fy (eV/Å)	Fz (eV/Å)
C1	0.473	-2.559	-0.826	-1.131	-1.036	4.449
P2	0.232	-1.173	0.723	4.740	-3.349	-1.845
C3	2.256	-0.804	0.493	-9.884	12.201	0.487
C4	-0.149	0.155	-0.361	-1.114	-1.316	-4.300
C5	-1.543	0.063	-0.903	-6.597	-1.764	5.203
O6	-2.323	1.316	-0.914	2.771	-0.720	-0.650
C7	-1.507	2.282	-0.259	2.650	-14.587	-2.212
O8	-1.804	3.317	-0.205	-2.575	12.586	1.369
C9	-0.187	1.347	0.285	-3.395	9.425	2.748
N10	-0.555	1.447	1.730	5.412	-1.874	-3.331
O11	-1.603	1.259	2.064	-10.541	-1.111	2.413
O12	0.354	1.504	2.463	4.781	1.122	3.001
H13	-0.603	-2.698	-1.058	0.869	-0.945	-0.057
H14	1.116	-3.468	-0.345	-2.025	2.091	-1.425
H15	0.949	-2.090	-1.617	1.126	0.881	-1.314
H16	2.366	-0.378	-0.468	0.213	0.007	-0.998
H17	2.849	-1.408	0.758	7.957	-8.668	3.696
H18	2.457	0.367	1.331	-0.486	-3.565	-2.371
H19	0.325	0.397	-1.314	1.485	-0.762	0.172
H20	-1.860	-0.662	-1.598	0.442	0.073	-1.892
H21	-2.333	-0.531	0.038	2.486	1.103	-1.885
H22	0.428	2.188	0.363	2.815	0.205	-1.260

Bond to hydrogen, length, relaxed length, force on H away from its neighbour:
C1–H13 1.109 1.090 -0.712
C1–H14 1.213 1.089 -3.206
C1–H15 1.035 1.091 1.920
C3–H16 1.057 1.090 0.932
C3–H17 0.887 1.090 12.327
C3–H18 1.454 1.089 -4.305
C4–H19 1.092 1.093 0.326
C5–H20 1.053 1.085 1.065
C5–H21 1.365 1.089 -3.219
C9–H22 1.045 1.083 1.728